Conformers (calculated, gas phase, atoms numbered as in the SMILES, hydrogens last, machine-learned potential, ±0.004 eV):

C[C@H](Oc1c(N)ccc2[nH]nnc12)[C@H]1C[C@@H](NN)OCC[C@@H]1N:

| conformer | shape | energy above the lowest (eV) |
| --- | --- | --- |
| 1 | C1-C2-O3-C4 74°; C2-O3-C4-C5 -127°; C4-C5-N6-H28 16°; C1-C2-C14-C15 69°; C15-C16-N17-N18 70°; hydrogen bond N23-H···N12 2.25 Å | 0.000 |
| 2 | C1-C2-O3-C4 169°; C2-O3-C4-C5 166°; C4-C5-N6-H28 -145°; C1-C2-C14-C15 -82°; C15-C16-N17-N18 172° | 0.082 |
| 3 | C1-C2-O3-C4 73°; C2-O3-C4-C5 91°; C4-C5-N6-H28 32°; C1-C2-C14-C15 73°; C15-C16-N17-N18 -164° | 0.104 |
| 4 | C1-C2-O3-C4 68°; C2-O3-C4-C5 -146°; C4-C5-N6-H28 -19°; C1-C2-C14-C15 -179°; C15-C16-N17-N18 -170° | 0.212 |
| 5 | C1-C2-O3-C4 85°; C2-O3-C4-C5 -120°; C4-C5-N6-H28 15°; C1-C2-C14-C15 71°; C15-C16-N17-N18 -77° | 0.246 |

C[C@H](Oc1c(N)ccc2[nH]nnc12)[C@@H]1C[C@H](NN)OCC[C@H]1N:

| conformer | shape | energy above the lowest (eV) |
| --- | --- | --- |
| 1 | C1-C2-O3-C4 158°; C2-O3-C4-C5 143°; C4-C5-N6-H28 23°; C1-C2-C14-C15 -170°; C15-C16-N17-N18 -176° | 0.000 |
| 2 | C1-C2-O3-C4 67°; C2-O3-C4-C5 -132°; C4-C5-N6-H28 -19°; C1-C2-C14-C15 -59°; C15-C16-N17-N18 -178° | 0.043 |
| 3 | C1-C2-O3-C4 52°; C2-O3-C4-C5 85°; C4-C5-N6-H28 26°; C1-C2-C14-C15 -154°; C15-C16-N17-N18 164° | 0.100 |
| 4 | C1-C2-O3-C4 60°; C2-O3-C4-C5 82°; C4-C5-N6-H28 -148°; C1-C2-C14-C15 -30°; C15-C16-N17-N18 180°; hydrogen bond N6-H···N23 2.04 Å | 0.122 |
| 5 | C1-C2-O3-C4 176°; C2-O3-C4-C5 146°; C4-C5-N6-H28 149°; C1-C2-C14-C15 50°; C15-C16-N17-N18 161° | 0.138 |

C[C@H](Oc1c(N)ccc2[nH]nnc12)[C@@H]1C[C@H](NN)OCC[C@@H]1N:

| conformer | shape | energy above the lowest (eV) |
| --- | --- | --- |
| 1 | C1-C2-O3-C4 58°; C2-O3-C4-C5 -112°; C4-C5-N6-H28 -145°; C1-C2-C14-C15 -180°; C15-C16-N17-N18 175° | 0.000 |
| 2 | C1-C2-O3-C4 149°; C2-O3-C4-C5 -74°; C4-C5-N6-H28 -30°; C1-C2-C14-C15 -173°; C15-C16-N17-N18 175° | 0.064 |
| 3 | C1-C2-O3-C4 84°; C2-O3-C4-C5 -127°; C4-C5-N6-H28 148°; C1-C2-C14-C15 -170°; C15-C16-N17-N18 -53°; hydrogen bond N23-H···O19 2.24 Å | 0.101 |
| 4 | C1-C2-O3-C4 63°; C2-O3-C4-C5 83°; C4-C5-N6-H28 -9°; C1-C2-C14-C15 -33°; C15-C16-N17-N18 -68°; hydrogen bond N6-H···N23 2.04 Å | 0.130 |
| 5 | C1-C2-O3-C4 136°; C2-O3-C4-C5 -61°; C4-C5-N6-H28 -157°; C1-C2-C14-C15 -59°; C15-C16-N17-N18 179° | 0.154 |

C=CCCCCC(C)=O:

| conformer | shape | energy above the lowest (eV) |
| --- | --- | --- |
| 1 | C1-C2-C3-C4 -118°; C2-C3-C4-C5 -178°; C3-C4-C5-C6 179°; C4-C5-C6-C7 -71°; C5-C6-C7-C8 170° | 0.000 |
| 2 | C1-C2-C3-C4 -117°; C2-C3-C4-C5 -179°; C3-C4-C5-C6 -180°; C4-C5-C6-C7 180°; C5-C6-C7-C8 -180° | 0.012 |
| 3 | C1-C2-C3-C4 0°; C2-C3-C4-C5 180°; C3-C4-C5-C6 180°; C4-C5-C6-C7 180°; C5-C6-C7-C8 180° | 0.021 |
| 4 | C1-C2-C3-C4 -114°; C2-C3-C4-C5 -64°; C3-C4-C5-C6 -178°; C4-C5-C6-C7 179°; C5-C6-C7-C8 180° | 0.034 |
| 5 | C1-C2-C3-C4 119°; C2-C3-C4-C5 175°; C3-C4-C5-C6 65°; C4-C5-C6-C7 176°; C5-C6-C7-C8 -177° | 0.035 |

CS(=O)(=O)[C@H]1SC[C@@H](C#N)C[C@]1(C#Cc1nscc1O)C(=O)O:

| conformer | shape | energy above the lowest (eV) |
| --- | --- | --- |
| 1 | C1-S2-C5-S6 49°; C18-C19-O20-H34 -174°; C11-C12-C21-O22 12°; C12-C21-O23-H35 -177°; S2 on C5 axial; C9 on C8 equatorial; C13 on C12 equatorial; C21 on C12 axial; hydrogen bond O20-H···O4 1.89 Å | 0.000 |
| 2 | C1-S2-C5-S6 49°; C18-C19-O20-H34 179°; C11-C12-C21-O22 -154°; C12-C21-O23-H35 174°; S2 on C5 axial; C9 on C8 equatorial; C13 on C12 equatorial; C21 on C12 axial; hydrogen bond O20-H···O3 1.88 Å | 0.021 |
| 3 | C1-S2-C5-S6 144°; C18-C19-O20-H34 -178°; C11-C12-C21-O22 12°; C12-C21-O23-H35 -178°; S2 on C5 axial; C9 on C8 equatorial; C13 on C12 equatorial; C21 on C12 axial | 0.228 |
| 4 | C1-S2-C5-S6 159°; C18-C19-O20-H34 -178°; C11-C12-C21-O22 13°; C12-C21-O23-H35 -179°; S2 on C5 axial; C9 on C8 equatorial; C13 on C12 equatorial; C21 on C12 axial | 0.232 |

C[C@H](CO)[C@H]1C[C@H](/C=N\O)COC[C@@H]1C(=O)O:

| conformer | shape | energy above the lowest (eV) |
| --- | --- | --- |
| 1 | C1-C2-C3-O4 -53°; C2-C3-O4-H24 -93°; C1-C2-C5-C6 -65°; C6-C7-C8-N9 76°; C8-N9-O10-H30 178°; hydrogen bond O4-H···O16 1.85 Å; hydrogen bond O17-H···O12 1.73 Å | 0.000 |
| 2 | C1-C2-C3-O4 172°; C2-C3-O4-H24 147°; C1-C2-C5-C6 80°; C6-C7-C8-N9 114°; C8-N9-O10-H30 178°; hydrogen bond O4-H···O10 2.25 Å | 0.097 |
| 3 | C1-C2-C3-O4 -58°; C2-C3-O4-H24 -178°; C1-C2-C5-C6 -63°; C6-C7-C8-N9 77°; C8-N9-O10-H30 178° | 0.135 |
| 4 | C1-C2-C3-O4 -69°; C2-C3-O4-H24 71°; C1-C2-C5-C6 165°; C6-C7-C8-N9 154°; C8-N9-O10-H30 -178° | 0.150 |
| 5 | C1-C2-C3-O4 156°; C2-C3-O4-H24 179°; C1-C2-C5-C6 168°; C6-C7-C8-N9 -59°; C8-N9-O10-H30 180° | 0.196 |